# Calculated bond dissociation enthalpy by substituent (gas phase, 298.15 K, ±0.6 kcal/mol)

{"substituent": "aminomethyl", "molecule": "CS(=O)(=O)CS(=O)(=O)NCCN", "product": "[CH2]S(C)(=O)=O + NCCN[S](=O)=O", "bond_dissociation_enthalpy_kcal_per_mol": 73.0}
{"substituent": "acetyl", "molecule": "CC(=O)CNS(=O)(=O)CS(C)(=O)=O", "product": "CC(=O)CN[S](=O)=O + [CH2]S(C)(=O)=O", "bond_dissociation_enthalpy_kcal_per_mol": 74.4}
{"substituent": "hydroxymethyl", "molecule": "CS(=O)(=O)CS(=O)(=O)NCCO", "product": "[CH2]S(C)(=O)=O + O=[S](=O)NCCO", "bond_dissociation_enthalpy_kcal_per_mol": 74.7}
{"substituent": "carboxy", "molecule": "CS(=O)(=O)CS(=O)(=O)NCC(=O)O", "product": "[CH2]S(C)(=O)=O + O=C(O)CN[S](=O)=O", "bond_dissociation_enthalpy_kcal_per_mol": 74.9}
{"substituent": "vinyl", "molecule": "C=CCNS(=O)(=O)CS(C)(=O)=O", "product": "C=CCN[S](=O)=O + [CH2]S(C)(=O)=O", "bond_dissociation_enthalpy_kcal_per_mol": 75.0}
{"substituent": "benzyl", "molecule": "CS(=O)(=O)CS(=O)(=O)NCCc1ccccc1", "product": "[CH2]S(C)(=O)=O + O=[S](=O)NCCc1ccccc1", "bond_dissociation_enthalpy_kcal_per_mol": 75.3}
{"substituent": "H", "molecule": "CNS(=O)(=O)CS(C)(=O)=O", "product": "CN[S](=O)=O + [CH2]S(C)(=O)=O", "bond_dissociation_enthalpy_kcal_per_mol": 75.5}
{"substituent": "amino", "molecule": "CS(=O)(=O)CS(=O)(=O)NCN", "product": "[CH2]S(C)(=O)=O + NCN[S](=O)=O", "bond_dissociation_enthalpy_kcal_per_mol": 76.1}
{"substituent": "nitro", "molecule": "CS(=O)(=O)CS(=O)(=O)NC[N+](=O)[O-]", "product": "[CH2]S(C)(=O)=O + O=[N+]([O-])CN[S](=O)=O", "bond_dissociation_enthalpy_kcal_per_mol": 76.5}
{"substituent": "hydroxy", "molecule": "CS(=O)(=O)CS(=O)(=O)NCO", "product": "[CH2]S(C)(=O)=O + O=[S](=O)NCO", "bond_dissociation_enthalpy_kcal_per_mol": 76.5}
{"substituent": "acetoxy", "molecule": "CC(=O)OCNS(=O)(=O)CS(C)(=O)=O", "product": "CC(=O)OCN[S](=O)=O + [CH2]S(C)(=O)=O", "bond_dissociation_enthalpy_kcal_per_mol": 77.3}
{"substituent": "mercapto", "molecule": "CS(=O)(=O)CS(=O)(=O)NCS", "product": "[CH2]S(C)(=O)=O + O=[S](=O)NCS", "bond_dissociation_enthalpy_kcal_per_mol": 77.4}